Vibrations (calculated, gas phase, harmonic)

**O=S(=O)(N/C(=C\c1ncco1)c1nnns1)c1nccnn1, C9H6N8O3S2**

Frequencies (harmonic, cm-1): 20, 32, 37, 58, 68, 73, 87, 96, 134, 170, 196, 215, 230, 274, 307, 313, 328, 366, 373, 378, 479, 506, 550, 567, 602, 604, 618, 635, 650, 665, 686, 712, 744, 752, 769, 794, 806, 810, 828, 878, 882, 929, 933, 966, 990, 1004, 1018, 1049, 1062, 1102, 1108, 1120, 1151, 1160, 1172, 1195, 1222, 1259, 1264, 1300, 1368, 1372, 1394, 1431, 1436, 1484, 1494, 1550, 1563, 1589, 1591, 1677, 3192, 3214, 3225, 3282, 3312, 3361
Zero-point energy: 109.8 kcal/mol
Entropy at 298.15 K (vibrations below 60 cm^-1 counted as 60): 586.9 J/(mol K)
Rotational constants (GHz): 0.365, 0.195, 0.150

**C(=C/[C@H]1CC[C@H]2CCS[C@@H]21)/[C@H]1CCCNC1, C14H23NS**

Frequencies (harmonic, cm-1): 10, 28, 46, 88, 92, 108, 160, 187, 244, 247, 254, 330, 340, 388, 416, 426, 448, 455, 471, 524, 553, 558, 594, 646, 689, 750, 772, 785, 832, 837, 870, 880, 891, 907, 928, 953, 957, 971, 975, 986, 1002, 1003, 1047, 1056, 1073, 1094, 1095, 1112, 1126, 1142, 1154, 1158, 1165, 1180, 1186, 1201, 1227, 1232, 1242, 1274, 1279, 1286, 1291, 1298, 1302, 1308, 1317, 1324, 1327, 1338, 1356, 1362, 1374, 1379, 1390, 1409, 1426, 1452, 1483, 1487, 1490, 1492, 1492, 1502, 1506, 1512, 1513, 1709, 2918, 2929, 2996, 3009, 3009, 3038, 3042, 3046, 3055, 3059, 3070, 3072, 3077, 3081, 3082, 3090, 3096, 3097, 3113, 3116, 3128, 3136, 3537
Zero-point energy: 221.0 kcal/mol
Entropy at 298.15 K (vibrations below 60 cm^-1 counted as 60): 518.5 J/(mol K)
Rotational constants (GHz): 0.868, 0.248, 0.212

**C(=C/[C@H]1CC[C@H]2CCS[C@@H]21)/[C@@H]1CCCNC1, C14H23NS**

Frequencies (harmonic, cm-1): 8, 34, 44, 85, 94, 108, 162, 187, 235, 241, 256, 318, 338, 389, 408, 431, 454, 455, 469, 523, 554, 566, 593, 650, 689, 749, 769, 778, 823, 837, 868, 870, 888, 908, 926, 937, 957, 969, 972, 981, 996, 1001, 1042, 1052, 1060, 1092, 1095, 1110, 1123, 1134, 1142, 1157, 1163, 1169, 1185, 1202, 1230, 1237, 1249, 1276, 1280, 1286, 1295, 1299, 1307, 1318, 1324, 1326, 1331, 1348, 1356, 1365, 1373, 1382, 1389, 1402, 1409, 1449, 1479, 1488, 1488, 1490, 1493, 1498, 1503, 1506, 1513, 1704, 2996, 3009, 3010, 3011, 3016, 3021, 3036, 3043, 3047, 3060, 3062, 3068, 3070, 3072, 3086, 3091, 3096, 3097, 3114, 3117, 3128, 3139, 3506
Zero-point energy: 220.9 kcal/mol
Entropy at 298.15 K (vibrations below 60 cm^-1 counted as 60): 519.0 J/(mol K)
Rotational constants (GHz): 0.847, 0.262, 0.221